Computed isomers (gas phase, 298.15 K, machine-learned potential, ±0.3 kcal/mol)

C15H21N4OP:

{"isomer": "C[C@H](CC[C@H](c1cnc2c(c1)CC2)P(C)C)c1nnon1", "enthalpy_above_the_lowest_of_these_kcal_per_mol": 0.0}
{"isomer": "C[C@H](CC[C@@H](c1cnc2c(c1)CC2)P(C)C)c1nnon1", "enthalpy_above_the_lowest_of_these_kcal_per_mol": 0.2}

C14H23NO3S:

{"isomer": "CC(=O)N[C@@H]1CC[C@H](C(=O)C[C@H]2CCSCO2)CC1", "enthalpy_above_the_lowest_of_these_kcal_per_mol": 0.0}
{"isomer": "CC(=O)N[C@@H]1CC[C@@H](C(=O)C[C@H]2CCSCO2)CC1", "enthalpy_above_the_lowest_of_these_kcal_per_mol": 0.3}